Conformers (computed, isolated molecules, atoms numbered as in the SMILES, hydrogens last, ±0.1 kcal/mol):

**N#C[C@@H]1N[C@@H]2NCC[C@@H](COc3nnsn3)C[C@H]2[C@@H]1C(F)(F)F**

conformer: shape, energy above the lowest (kcal/mol)
1: C8-C9-C10-O11 61°; C9-C10-O11-C12 -179°; C10-O11-C12-N13 -180°; C18-C19-C20-F21 175°, 0.00
2: C8-C9-C10-O11 -60°; C9-C10-O11-C12 -79°; C10-O11-C12-N13 176°; C18-C19-C20-F21 -64°, 0.17
3: C8-C9-C10-O11 180°; C9-C10-O11-C12 79°; C10-O11-C12-N13 -179°; C18-C19-C20-F21 55°, 0.50
4: C8-C9-C10-O11 -168°; C9-C10-O11-C12 -178°; C10-O11-C12-N13 -180°; C18-C19-C20-F21 -170°, 1.31

**N#C[C@@H]1N[C@@H]2NCC[C@H](COc3nnsn3)C[C@@H]2[C@H]1C(F)(F)F**

1: C8-C9-C10-O11 177°; C9-C10-O11-C12 -79°; C10-O11-C12-N13 -2°; C18-C19-C20-F21 53°, 0.00
2: C8-C9-C10-O11 58°; C9-C10-O11-C12 78°; C10-O11-C12-N13 3°; C18-C19-C20-F21 -66°, 0.00
3: C8-C9-C10-O11 171°; C9-C10-O11-C12 179°; C10-O11-C12-N13 0°; C18-C19-C20-F21 -61°, 0.22
4: C8-C9-C10-O11 59°; C9-C10-O11-C12 -177°; C10-O11-C12-N13 0°; C18-C19-C20-F21 58°, 0.26
5: C8-C9-C10-O11 61°; C9-C10-O11-C12 -178°; C10-O11-C12-N13 -1°; C18-C19-C20-F21 -67°, 0.36

**N#C[C@@H]1N[C@@H]2NCC[C@H](COc3nnsn3)C[C@H]2[C@@H]1C(F)(F)F**

1: C8-C9-C10-O11 179°; C9-C10-O11-C12 178°; C10-O11-C12-N13 -179°; C18-C19-C20-F21 -46°, 0.00
2: C8-C9-C10-O11 -178°; C9-C10-O11-C12 -79°; C10-O11-C12-N13 177°; C18-C19-C20-F21 -166°, 0.21
3: C8-C9-C10-O11 -59°; C9-C10-O11-C12 -179°; C10-O11-C12-N13 -178°; C18-C19-C20-F21 -46°, 0.22
4: C8-C9-C10-O11 65°; C9-C10-O11-C12 -178°; C10-O11-C12-N13 -1°; C18-C19-C20-F21 -167°, 0.74
5: C8-C9-C10-O11 179°; C9-C10-O11-C12 177°; C10-O11-C12-N13 3°; C18-C19-C20-F21 -167°, 0.91